Conformers (calculated, isolated molecules, atoms numbered as in the SMILES, hydrogens last, ±0.1 kcal/mol)

**CS(=O)(=O)c1ccnc(-c2ccccc2)c1**

conformer: shape | relative energy (kcal/mol)
1: C1-S2-C5-C6 -93°; N8-C9-C10-C11 22° | 0.00
2: C1-S2-C5-C6 86°; N8-C9-C10-C11 20° | 0.14

**C/C(=C\c1ccco1)[Si](C)(C)C**

1: C2-C3-C4-C5 -179°; C1-C2-Si9-C10 60° | 0.00
2: C2-C3-C4-C5 -179°; C1-C2-Si9-C10 -58° | 0.41

**CS(=O)(=O)c1cncc(C#N)c1OCCC#C/C(O)=N/O**

1: C1-S2-C5-C6 120°; C9-C12-O13-C14 79°; C12-O13-C14-C15 -175°; O13-C14-C15-C16 -63°; C17-C18-O19-H31 179°; hydrogen bond O19-H···O21 1.95 Å | 0.00
2: C1-S2-C5-C6 114°; C9-C12-O13-C14 55°; C12-O13-C14-C15 82°; O13-C14-C15-C16 -69°; C17-C18-O19-H31 -178°; hydrogen bond O19-H···O21 1.98 Å | 0.02
3: C1-S2-C5-C6 121°; C9-C12-O13-C14 49°; C12-O13-C14-C15 135°; O13-C14-C15-C16 57°; C17-C18-O19-H31 -180°; hydrogen bond O19-H···O21 1.95 Å | 0.61
4: C1-S2-C5-C6 -116°; C9-C12-O13-C14 -77°; C12-O13-C14-C15 -163°; O13-C14-C15-C16 -177°; C17-C18-O19-H31 180°; hydrogen bond O19-H···O21 1.96 Å | 2.34
5: C1-S2-C5-C6 115°; C9-C12-O13-C14 79°; C12-O13-C14-C15 166°; O13-C14-C15-C16 179°; C17-C18-O19-H31 180°; hydrogen bond O19-H···O21 1.96 Å | 2.35

**Cl[C@@H]1CC[C@@H]1[C@@H]1CO1**

1: C4-C5-C6-C7 47° | 0.00
2: C4-C5-C6-C7 156° | 0.47
3: C4-C5-C6-C7 157° | 1.48
4: C4-C5-C6-C7 -87° | 3.99

**Cl[C@@H]1CC[C@H]1[C@H]1CO1**

1: C4-C5-C6-C7 -29° | 0.00
2: C4-C5-C6-C7 -153° | 1.12
3: C4-C5-C6-C7 -42° | 2.47
4: C4-C5-C6-C7 -156° | 3.74
5: C4-C5-C6-C7 81° | 3.85

**C[S@@](=O)C[C@H](CN)S(C)(=O)=O**

1: C1-S2-C4-C5 -52°; S2-C4-C5-C6 -58°; C4-C5-C6-N7 -43°; C5-C6-N7-H20 86°; C4-C5-S8-C9 61°; hydrogen bond N7-H···O3 2.18 Å | 0.00
2: C1-S2-C4-C5 -79°; S2-C4-C5-C6 -98°; C4-C5-C6-N7 165°; C5-C6-N7-H20 168°; C4-C5-S8-C9 -167° | 0.39
3: C1-S2-C4-C5 -173°; S2-C4-C5-C6 -68°; C4-C5-C6-N7 -47°; C5-C6-N7-H20 174°; C4-C5-S8-C9 -67° | 0.88
4: C1-S2-C4-C5 -159°; S2-C4-C5-C6 -68°; C4-C5-C6-N7 164°; C5-C6-N7-H20 169°; C4-C5-S8-C9 -161° | 1.09
5: C1-S2-C4-C5 -166°; S2-C4-C5-C6 -58°; C4-C5-C6-N7 -49°; C5-C6-N7-H20 72°; C4-C5-S8-C9 -165°; hydrogen bond N7-H···O10 2.25 Å | 1.49